**Electron affinities of radicals, computed (isolated molecules, 298.15 K, ±0.5 kcal/mol)**

radical: anion, electron affinity (kcal/mol)
FC(F)C1CC[N]S1: FC(F)C1CC[N-]S1, 25.6
CN(C)C1CC[C](C(=O)O)C1: CN(C)C1CC[C-](C(=O)O)C1, 34.9
CC(=O)Oc1cccc(C(=O)[CH]C(C)C)c1: CC(=O)Oc1cccc(C(=O)[CH-]C(C)C)c1, 49.3
CS(=O)(=O)[C]1CCC([N+](=O)[O-])C1: CS(=O)(=O)[C-]1CCC([N+](=O)[O-])C1, 49.6
[O]CCOC(=O)c1cccc(S)c1: O=C(OCC[O-])c1cccc(S)c1, 52.8
[CH2]C(=O)Oc1cccc(C(=O)CC(C)C)c1: [CH2-]C(=O)Oc1cccc(C(=O)CC(C)C)c1, 57.0
[CH2]S(=O)(=O)C=CCCl: [CH2-]S(=O)(=O)C=CCCl, 58.3
C=CC([S])OC=CC: C=CC([S-])OC=CC, 58.8
[CH2]S(=O)(=O)C1CCC([N+](=O)[O-])C1: [CH2-]S(=O)(=O)C1CCC([N+](=O)[O-])C1, 60.6
O=C(OCCO)c1cccc([S])c1: O=C(OCCO)c1cccc([S-])c1, 63.3
N#CCC(=O)C=C[CH]C(=O)O: N#CCC(=O)C=C[CH-]C(=O)O, 69.9
COCN(C)C1=C(OC(F)(F)F)[N]N=N1: COCN(C)c1nn[n-]c1OC(F)(F)F, 70.2
[O]B(O)c1ccccn1: [O-]B(O)c1ccccn1, 73.4
CN(C)C1CCC(C([O])=O)C1: CN(C)C1CCC(C(=O)[O-])C1, 79.5
N#C[CH]C(=O)C=CCC(=O)O: N#C[CH-]C(=O)C=CCC(=O)O, 88.8
N#CCC(=O)C=CCC([O])=O: N#CCC(=O)C=CCC(=O)[O-], 96.2